Enthalpies of isomers, calculated (isolated molecules, 298.15 K, machine-learned potential, ±1 kJ/mol)

C6H10FN

{"isomer": "F[C@H]1CNC[C@H]2C[C@H]21", "delta_h_relative_to_the_lowest_isomer_listed_kj_per_mol": 0.0}
{"isomer": "F[C@H]1CNC[C@@H]2C[C@@H]21", "delta_h_relative_to_the_lowest_isomer_listed_kj_per_mol": 1.2}

C12H14O3

{"isomer": "CCOC(=O)/C=C/c1ccc(OC)cc1", "delta_h_relative_to_the_lowest_isomer_listed_kj_per_mol": 0.0}
{"isomer": "CCOC(=O)/C=C\\c1ccc(OC)cc1", "delta_h_relative_to_the_lowest_isomer_listed_kj_per_mol": 20.3}

C11H18O3

{"isomer": "C=C[C@H]1C[C@@H](C=O)CO[C@@H]1C(C)(C)O", "delta_h_relative_to_the_lowest_isomer_listed_kj_per_mol": 0.0}
{"isomer": "C=C[C@H]1C[C@H](C=O)CO[C@H]1C(C)(C)O", "delta_h_relative_to_the_lowest_isomer_listed_kj_per_mol": 4.1}
{"isomer": "C=C[C@H]1C[C@H](C=O)CO[C@@H]1C(C)(C)O", "delta_h_relative_to_the_lowest_isomer_listed_kj_per_mol": 9.1}
{"isomer": "C=C[C@H]1C[C@@H](C=O)CO[C@H]1C(C)(C)O", "delta_h_relative_to_the_lowest_isomer_listed_kj_per_mol": 10.2}